Reaction energies, computed (gas phase, 298.15 K, machine-learned potential, ±3 kJ/mol):

reaction	type	ΔH (kJ/mol)	ΔG (kJ/mol)
FC(Cl)C1CCN=N1 + Cl (hydrogen chloride) = FCC1CCN=N1 + ClCl (chlorine)	reverse of the chlorination of a saturated carbon	127	124
CC1CCN=N1 + CF (fluoromethane) = FCC1CCN=N1 + C (methane)	reverse of the exchange of groups with methane	-20	-15
FCC1CC(Cl)N=N1 + Cl (hydrogen chloride) = FCC1CCN=N1 + ClCl (chlorine)	reverse of the chlorination of a saturated carbon	117	115
C=CC(OCC(Br)CC)B(O)O = C=CC(OC=CCC)B(O)O + Br (hydrogen bromide)	reverse of the addition of hydrogen bromide to the C=C bond	62	17
C=CC(Cl)(OC=CCC)B(O)O + Cl (hydrogen chloride) = C=CC(OC=CCC)B(O)O + ClCl (chlorine)	reverse of the chlorination of a saturated carbon	128	125
CCC=COC(B(O)O)C(Br)CBr = C=CC(OC=CCC)B(O)O + BrBr (bromine)	reverse of the addition of bromine to the C=C bond	122	73
C=CC(OC(O)CCC)B(O)O = C=CC(OC=CCC)B(O)O + O (water)	reverse of the addition of water to the C=C bond	62	16
C=CC(OC=CC(C)Cl)B(O)O + Cl (hydrogen chloride) = C=CC(OC=CCC)B(O)O + ClCl (chlorine)	reverse of the chlorination of a saturated carbon	130	127
CCC=COC(CCBr)B(O)O = C=CC(OC=CCC)B(O)O + Br (hydrogen bromide)	reverse of the addition of hydrogen bromide to the C=C bond	66	20
C=C (ethylene) + CCC=COC(C)B(O)O = C=CC(OC=CCC)B(O)O + C (methane)	reverse of the exchange of groups with methane	-22	-16
CCC=COC(CC)B(O)O = C=CC(OC=CCC)B(O)O + [H][H] (hydrogen)	reverse of the hydrogenation of the C=C bond	129	94
Nc1cc(C2(Cl)CC2)n[nH]1 + Cl (hydrogen chloride) = Nc1cc(C2CC2)n[nH]1 + ClCl (chlorine)	reverse of the chlorination of a saturated carbon	122	118
CCCc1cc(N)[nH]n1 = Nc1cc(C2CC2)n[nH]1 + [H][H] (hydrogen)	reverse of the opening of the three-membered ring with hydrogen	150	118
Nc1[nH]nc(C2CC2)c1[N+](=O)[O-] + O (water) = Nc1cc(C2CC2)n[nH]1 + O[N+](=O)[O-] (nitric acid)	reverse of the nitration of the aromatic ring with nitric acid	143	134
Nc1cc(C2CC2Cl)n[nH]1 + Cl (hydrogen chloride) = Nc1cc(C2CC2)n[nH]1 + ClCl (chlorine)	reverse of the chlorination of a saturated carbon	121	119
CC(C)c1cc(N)[nH]n1 = Nc1cc(C2CC2)n[nH]1 + [H][H] (hydrogen)	reverse of the opening of the three-membered ring with hydrogen	155	122
Nc1[nH]nc(C2CC2)c1Cl + Cl (hydrogen chloride) = Nc1cc(C2CC2)n[nH]1 + ClCl (chlorine)	reverse of the chlorination of the aromatic ring	117	115
COC(=O)C1CN(c2ccccc2)CCO1 + O (water) = O=C(O)C1CN(c2ccccc2)CCO1 + CO (methanol)	reverse of the esterification with methanol	17	11
O=C(O)C1(Cl)CN(c2ccccc2)CCO1 + Cl (hydrogen chloride) = O=C(O)C1CN(c2ccccc2)CCO1 + ClCl (chlorine)	reverse of the chlorination of a saturated carbon	123	120
O=C(O)C1CN(c2ccc([N+](=O)[O-])cc2)CCO1 + O (water) = O=C(O)C1CN(c2ccccc2)CCO1 + O[N+](=O)[O-] (nitric acid)	reverse of the nitration of the aromatic ring with nitric acid	131	124
O=C(O)C1CN(c2ccc(Cl)cc2)CCO1 + Cl (hydrogen chloride) = O=C(O)C1CN(c2ccccc2)CCO1 + ClCl (chlorine)	reverse of the chlorination of the aromatic ring	121	119
CC1CN(c2ccccc2)CCO1 + O=CO (formic acid) = O=C(O)C1CN(c2ccccc2)CCO1 + C (methane)	reverse of the exchange of groups with methane	-23	-14
O=C(O)C1CN(c2ccccc2[N+](=O)[O-])CCO1 + O (water) = O=C(O)C1CN(c2ccccc2)CCO1 + O[N+](=O)[O-] (nitric acid)	reverse of the nitration of the aromatic ring with nitric acid	108	101
CNC(=O)C1CN(c2ccccc2)CCO1 + O (water) = O=C(O)C1CN(c2ccccc2)CCO1 + CN (methylamine)	reverse of the condensation of the acid with methylamine	43	40
O=C(O)C1CN(c2cccc(Cl)c2)CCO1 + Cl (hydrogen chloride) = O=C(O)C1CN(c2ccccc2)CCO1 + ClCl (chlorine)	reverse of the chlorination of the aromatic ring	124	121
N#CC(OC(F)(F)F)C(Cl)C(N)=O + Cl (hydrogen chloride) = N#CC(CC(N)=O)OC(F)(F)F + ClCl (chlorine)	reverse of the chlorination of a saturated carbon	104	100
NC(=O)CC(OC(F)(F)F)C(N)=O = N#CC(CC(N)=O)OC(F)(F)F + O (water)	reverse of the addition of water to the C≡N bond	100	49
CC(C#N)OC(F)(F)F + CC(N)=O (acetamide) = N#CC(CC(N)=O)OC(F)(F)F + C (methane)	reverse of the exchange of groups with methane	-8	6
C#N (hydrogen cyanide) + CC(CC(N)=O)OC(F)(F)F = N#CC(CC(N)=O)OC(F)(F)F + C (methane)	reverse of the exchange of groups with methane	-1	1
N#CC(Cl)(CC(N)=O)OC(F)(F)F + Cl (hydrogen chloride) = N#CC(CC(N)=O)OC(F)(F)F + ClCl (chlorine)	reverse of the chlorination of a saturated carbon	83	77
N (ammonia) + N#CC(CC(=O)O)OC(F)(F)F = N#CC(CC(N)=O)OC(F)(F)F + O (water)	reverse of the hydrolysis of the C(=O)-N bond	-9	-10
CCC1NC(N)CCC1Cl + Cl (hydrogen chloride) = CCC1CCCC(N)N1 + ClCl (chlorine)	reverse of the chlorination of a saturated carbon	133	129
CC (ethane) + CC1CCCC(N)N1 = CCC1CCCC(N)N1 + C (methane)	reverse of the exchange of groups with methane	-10	-6
CCC1CC(Cl)CC(N)N1 + Cl (hydrogen chloride) = CCC1CCCC(N)N1 + ClCl (chlorine)	reverse of the chlorination of a saturated carbon	131	129
C=NC(C)=O + CC(F)(F)F = CC(=O)N=CC(F)(F)F + C (methane)	reverse of the exchange of groups with methane	13	18
CC=NC(C)=O + FC(F)F (fluoroform) = CC(=O)N=CC(F)(F)F + C (methane)	reverse of the exchange of groups with methane	7	14
CC(=O)NCC(F)(F)F = CC(=O)N=CC(F)(F)F + [H][H] (hydrogen)	reverse of the hydrogenation of the C=N bond	171	135
O=C(CCl)N=CC(F)(F)F + Cl (hydrogen chloride) = CC(=O)N=CC(F)(F)F + ClCl (chlorine)	reverse of the chlorination of a saturated carbon	98	95